Conformers, calculated (isolated molecules, atoms numbered as in the SMILES, hydrogens last, from a machine-learned potential, ±0.004 eV)

**O/C=C/C=N\c1cccs1**

conformer: shape, ΔE (eV)
1: H11-O1-C2-C3 0°; C2-C3-C4-N5 -180°; C4-N5-C6-C7 90°, 0.000
2: H11-O1-C2-C3 180°; C2-C3-C4-N5 179°; C4-N5-C6-C7 86°, 0.062
3: H11-O1-C2-C3 -1°; C2-C3-C4-N5 -8°; C4-N5-C6-C7 100°, 0.162

17
O/C=C/C=N\c1cccs1 conformer 1, 0.000 eV
O 2.64 -1.55 2.26
C 1.30 -1.49 2.20
C 0.57 -0.81 1.30
C -0.88 -0.85 1.37
N -1.71 -0.26 0.60
C -1.21 0.49 -0.47
C -0.92 0.08 -1.74
C -0.49 1.16 -2.57
C -0.47 2.35 -1.92
S -0.97 2.19 -0.29
H 3.01 -1.01 1.55
H 0.84 -2.07 2.99
H 1.04 -0.23 0.51
H -1.30 -1.43 2.18
H -1.02 -0.94 -2.06
H -0.22 1.04 -3.61
H -0.20 3.32 -2.31

17
O/C=C/C=N\c1cccs1 conformer 2, 0.062 eV
O -3.27 -1.25 -1.11
C -2.80 -0.63 -0.00
C -1.50 -0.33 0.14
C -1.06 0.33 1.35
N 0.13 0.68 1.67
C 1.16 0.44 0.74
C 1.56 1.22 -0.30
C 2.69 0.67 -0.98
C 3.11 -0.50 -0.45
S 2.15 -0.96 0.90
H -4.21 -1.39 -1.02
H -3.52 -0.40 0.77
H -0.79 -0.57 -0.64
H -1.83 0.54 2.09
H 1.08 2.15 -0.56
H 3.16 1.14 -1.83
H 3.94 -1.13 -0.76

17
O/C=C/C=N\c1cccs1 conformer 3, 0.162 eV
O -0.64 -0.73 -2.85
C -0.21 -0.09 -1.74
C 0.22 1.18 -1.73
C 0.73 1.95 -0.60
N 0.77 1.70 0.66
C 0.24 0.51 1.16
C 0.90 -0.64 1.50
C 0.02 -1.64 2.00
C -1.28 -1.23 2.04
S -1.46 0.38 1.48
H -0.59 -0.14 -3.60
H -0.25 -0.73 -0.87
H 0.24 1.72 -2.67
H 1.15 2.91 -0.88
H 1.96 -0.75 1.39
H 0.34 -2.62 2.32
H -2.14 -1.78 2.39

**O/C=C\C=N/c1cccs1**

1: H11-O1-C2-C3 -12°; C2-C3-C4-N5 36°; C4-N5-C6-C7 -130°, 0.000
2: H11-O1-C2-C3 -3°; C2-C3-C4-N5 173°; C4-N5-C6-C7 -45°, 0.010
3: H11-O1-C2-C3 -178°; C2-C3-C4-N5 -176°; C4-N5-C6-C7 50°, 0.016
4: H11-O1-C2-C3 -15°; C2-C3-C4-N5 31°; C4-N5-C6-C7 43°, 0.022

17
O/C=C\C=N/c1cccs1 conformer 1, 0.000 eV
O 0.04 -0.78 1.79
C -0.45 0.40 2.18
C -0.24 1.62 1.66
C 0.64 2.02 0.57
N 0.98 1.43 -0.52
C 0.36 0.26 -0.94
C 0.99 -0.89 -1.34
C 0.08 -1.88 -1.81
C -1.21 -1.46 -1.78
S -1.36 0.13 -1.16
H 0.45 -0.72 0.91
H -1.06 0.30 3.07
H -0.68 2.44 2.22
H 1.12 2.99 0.72
H 2.06 -1.00 -1.32
H 0.38 -2.86 -2.16
H -2.09 -2.00 -2.09

17
O/C=C\C=N/c1cccs1 conformer 2, 0.010 eV
O 3.70 -1.20 -0.70
C 2.42 -1.60 -0.52
C 1.39 -0.88 -0.07
C 1.51 0.48 0.42
N 0.58 1.30 0.75
C -0.76 0.98 0.54
C -1.40 0.44 -0.54
C -2.81 0.40 -0.38
C -3.21 0.90 0.82
S -1.89 1.46 1.75
H 3.78 -0.26 -0.50
H 2.31 -2.64 -0.80
H 0.43 -1.36 -0.02
H 2.52 0.87 0.58
H -0.88 0.12 -1.44
H -3.49 0.01 -1.12
H -4.21 0.97 1.21

17
O/C=C\C=N/c1cccs1 conformer 3, 0.016 eV
O -3.43 1.03 1.34
C -2.67 -0.06 1.06
C -1.38 0.04 0.73
C -0.68 1.32 0.71
N 0.53 1.55 0.36
C 1.31 0.54 -0.21
C 1.04 -0.32 -1.24
C 2.16 -1.12 -1.58
C 3.26 -0.85 -0.81
S 2.95 0.40 0.31
H -4.31 0.74 1.58
H -3.17 -1.02 1.11
H -0.84 -0.86 0.50
H -1.23 2.17 1.09
H 0.09 -0.36 -1.75
H 2.16 -1.87 -2.36
H 4.22 -1.33 -0.84

17
O/C=C\C=N/c1cccs1 conformer 4, 0.022 eV
O -0.84 -1.76 0.46
C -1.68 -0.99 1.17
C -1.45 0.20 1.76
C -0.22 0.97 1.93
N 0.85 1.08 1.24
C 0.99 0.56 -0.04
C 0.14 0.57 -1.12
C 0.75 0.08 -2.30
C 2.04 -0.31 -2.11
S 2.55 -0.04 -0.50
H -0.06 -1.25 0.20
H -2.65 -1.46 1.28
H -2.29 0.58 2.33
H -0.21 1.55 2.85
H -0.87 0.95 -1.06
H 0.24 0.00 -3.25
H 2.72 -0.75 -2.83